A distorted molecule, computed forces (kJ/mol/Å, ±0.9) and positions (Å). Atoms in the order of the SMILES, hydrogens last

**NC[C@H]1NC(=O)[C@@H]1C(N)=O**

Energy above the relaxed shape: 391.5 kJ/mol

atom,Fx (kJ/mol/Å),Fy (kJ/mol/Å),Fz (kJ/mol/Å),x (Å),y (Å),z (Å)
N1,84.9,-468.0,-205.0,-0.598,2.244,-1.902
C2,-455.6,833.1,-230.1,-1.099,1.119,-0.818
C3,482.5,-502.1,331.0,-0.034,0.317,-0.636
N4,-664.1,-1015.5,667.5,1.197,0.879,-0.066
C5,-181.2,308.2,-620.6,1.184,0.143,1.208
O6,248.4,-55.2,359.2,1.916,0.155,2.094
C7,-484.5,-435.6,182.2,-0.086,-0.410,0.734
C8,214.6,260.4,147.2,-0.113,-2.084,0.617
N9,-462.3,-148.1,-441.0,0.719,-2.623,1.601
O10,-47.3,-35.0,-2.4,-0.635,-2.669,-0.285
H11,79.1,106.1,277.8,-0.728,1.735,-2.907
H12,-198.1,192.7,43.9,-1.259,2.926,-2.067
H13,88.2,-66.5,68.1,-2.086,0.801,-1.217
H14,1.1,-126.1,-95.3,-1.257,1.821,0.077
H15,-28.4,7.4,-48.5,0.211,-0.416,-1.395
H16,745.0,1058.0,-588.7,1.601,1.498,-0.445
H17,246.7,-57.7,-173.4,-1.065,-0.134,1.442
H18,36.2,-171.3,9.1,0.839,-3.584,1.562
H19,294.8,315.3,319.1,1.238,-2.098,2.141

Bond to hydrogen, length, relaxed length, force on H away from its neighbour:
N1–H11 1.134 1.011 -302.9
N1–H12 0.964 1.010 264.7
C2–H13 1.111 1.096 -83.8
C2–H14 1.148 1.091 -151.5
C3–H15 1.083 1.091 22.6
N4–H16 0.831 1.006 1419.3
C7–H17 1.239 1.091 -306.8
N9–H18 0.969 1.004 174.0
N9–H19 0.915 1.007 536.7